## Computed conformers (isolated molecules, atoms numbered as in the SMILES, hydrogens last, from a machine-learned potential, ±0.1 kcal/mol)

### C#C[C@@]12SCS[C@@H]1N[C@H]1CCCC[C@]12O

conformer,shape,relative energy (kcal/mol)
1,C13-C14-O15-H30 -174°; N8 on C9 axial; O15 on C14 axial; C3 on C14 equatorial,0.00
2,C13-C14-O15-H30 -166°; N8 on C9 axial; O15 on C14 axial; C3 on C14 equatorial,0.01
3,C13-C14-O15-H30 -54°; N8 on C9 axial; O15 on C14 axial; C3 on C14 equatorial,2.86
4,C13-C14-O15-H30 -162°; N8 on C9 equatorial; O15 on C14 equatorial; C3 on C14 axial; hydrogen bond O15-H···N8 2.23 Å,3.75
5,C13-C14-O15-H30 -168°,3.78

### C#C[C@@]12SCS[C@H]1N[C@@H]1CCCC[C@]12O

conformer,shape,relative energy (kcal/mol)
1,C13-C14-O15-H30 88°; N8 on C9 equatorial; O15 on C14 axial; C3 on C14 equatorial,0.00
2,C13-C14-O15-H30 -161°; N8 on C9 equatorial; O15 on C14 axial; C3 on C14 equatorial,2.56
3,C13-C14-O15-H30 84°,4.85

### C#C[C@@]12SCS[C@H]1N[C@H]1CCCC[C@@]12O

conformer,shape,relative energy (kcal/mol)
1,C13-C14-O15-H30 -101°; N8 on C9 equatorial; O15 on C14 axial; C3 on C14 equatorial,0.00
2,C13-C14-O15-H30 -172°; N8 on C9 equatorial; O15 on C14 axial; C3 on C14 equatorial,0.57
3,C13-C14-O15-H30 -172°,3.69

### CC(=O)OCNCCO

conformer,shape,relative energy (kcal/mol)
1,C1-C2-O4-C5 -180°; C2-O4-C5-N6 -179°; O4-C5-N6-C7 62°; C5-N6-C7-C8 164°; N6-C7-C8-O9 -59°,0.00
2,C1-C2-O4-C5 -179°; C2-O4-C5-N6 177°; O4-C5-N6-C7 -63°; C5-N6-C7-C8 -80°; N6-C7-C8-O9 -56°; hydrogen bond O9-H···N6 2.28 Å,0.48
3,C1-C2-O4-C5 -179°; C2-O4-C5-N6 71°; O4-C5-N6-C7 58°; C5-N6-C7-C8 169°; N6-C7-C8-O9 176°,0.92
4,C1-C2-O4-C5 180°; C2-O4-C5-N6 179°; O4-C5-N6-C7 -62°; C5-N6-C7-C8 -178°; N6-C7-C8-O9 -63°,0.95
5,C1-C2-O4-C5 -179°; C2-O4-C5-N6 -179°; O4-C5-N6-C7 62°; C5-N6-C7-C8 167°; N6-C7-C8-O9 177°,2.70

### Fc1ccc(/C=N/[C@@H]2CC[C@@H]3O[C@H](S)C[C@@H]3C2)nc1

conformer,shape,relative energy (kcal/mol)
1,C4-C5-C6-N7 0°; C6-N7-C8-C9 -120°; O12-C13-S14-H30 168°; N7 on C8 equatorial; O12 on C11 axial; C15 on C16 equatorial,0.00
2,C4-C5-C6-N7 0°; C6-N7-C8-C9 -116°; O12-C13-S14-H30 71°,2.44
3,C4-C5-C6-N7 -1°; C6-N7-C8-C9 61°; O12-C13-S14-H30 172°; N7 on C8 equatorial; O12 on C11 axial; C15 on C16 equatorial,2.53
4,C4-C5-C6-N7 0°; C6-N7-C8-C9 -115°; O12-C13-S14-H30 -66°,2.54
5,C4-C5-C6-N7 -2°; C6-N7-C8-C9 -123°; O12-C13-S14-H30 -67°,2.66

### Fc1ccc(/C=N/[C@@H]2CC[C@H]3O[C@@H](S)C[C@H]3C2)nc1

conformer,shape,relative energy (kcal/mol)
1,C4-C5-C6-N7 -2°; C6-N7-C8-C9 -121°; O12-C13-S14-H30 -66°; N7 on C8 equatorial; O12 on C11 equatorial; C15 on C16 axial,0.00
2,C4-C5-C6-N7 -3°; C6-N7-C8-C9 -126°; O12-C13-S14-H30 -65°; N7 on C8 equatorial; O12 on C11 equatorial; C15 on C16 axial,0.03
3,C4-C5-C6-N7 0°; C6-N7-C8-C9 -121°; O12-C13-S14-H30 72°; N7 on C8 equatorial; O12 on C11 equatorial; C15 on C16 axial,1.25